**Computed reaction energies (isolated molecules, 298.15 K, ±0.6 kcal/mol)**

reaction: type | heat of reaction (kcal/mol)
C=CCCN(C)C=O + hydrogen bromide, Br = CN(C=O)CCCCBr: addition of hydrogen bromide to the C=C bond | -18.2
C=CCCN(C)C=O + water, O = CN(C=O)CCCCO: addition of water to the C=C bond | -9.9
C=CCN(C)C=O + water, O = C=CCNC + formic acid, O=CO: hydrolysis of the C(=O)-N bond | 9.1
C=CCN(C)C=O + water, O = CN(C=O)CCCO: addition of water to the C=C bond | -13.2
C=CCN(C=O)CCO = C=CCN(C=O)CC=O + hydrogen, [H][H]: loss of hydrogen from the alcohol | 19.6
C=CCN(C=O)CCO + chlorine, ClCl = C=CC(Cl)N(C=O)CCO + hydrogen chloride, Cl: chlorination of a saturated carbon | -29.9
C=CCN(C=O)CF + hydrogen, [H][H] = CCCN(C=O)CF: hydrogenation of the C=C bond | -30.7
C=CCN(C=O)CF + chlorine, ClCl = C=CCN(C=O)C(F)Cl + hydrogen chloride, Cl: chlorination of a saturated carbon | -27.3
CC#CCN(C)C=O + chlorine, ClCl = CN(C=O)CC#CCCl + hydrogen chloride, Cl: chlorination of a saturated carbon | -24.2
CC#CCN(C)C=O + methane, C = C#CCN(C)C=O + ethane, CC: exchange of groups with methane | 7.6
CC#CCN(C=O)CS + hydrogen peroxide, OO = CC#CCN(CS)C(=O)O + water, O: oxidation of the C(=O)-H group with hydrogen peroxide | -82.0
CC#CCN(C=O)CS + hydrogen, [H][H] = CC=CCN(C=O)CS: hydrogenation of the C#C bond to C=C | -41.0